**Bond strengths (calculated, gas phase, 298.15 K, some bonds left out, machine-learned potential, ±0.02 eV)**

**c1cc2c(cn1)NCN2**

bond	radicals formed	bond dissociation enthalpy (eV)
C-H	[c]1cc2c(cn1)NCN2 + [H] (hydrogen atom)	4.643
C-H	[c]1cncc2c1NCN2 + [H] (hydrogen atom)	4.946
C-H	[c]1nccc2c1NCN2 + [H] (hydrogen atom)	4.668
N-H	c1cc2c(cn1)[N]CN2 + [H] (hydrogen atom)	3.347
C-H	[CH]1Nc2ccncc2N1 + [H] (hydrogen atom)	3.684
N-H	c1cc2c(cn1)NC[N]2 + [H] (hydrogen atom)	3.420

**COB(O)C1CCC1**

bond	radicals formed	bond dissociation enthalpy (eV)
B-O	C[O] (methoxy radical) + O[B]C1CCC1	5.914
B-O	CO[B]C1CCC1 + [OH] (hydroxyl radical)	6.388
C-B	CO[B]O + [CH]1CCC1	4.427
C-H	[CH2]OB(O)C1CCC1 + [H] (hydrogen atom)	4.232
O-H	COB([O])C1CCC1 + [H] (hydrogen atom)	4.838
C-H	COB(O)[C]1CCC1 + [H] (hydrogen atom)	3.963
C-H	COB(O)C1[CH]CC1 + [H] (hydrogen atom)	4.283
C-H	COB(O)C1C[CH]C1 + [H] (hydrogen atom)	4.322

**c1cc2c(cn1)OCC2**

bond	radicals formed	bond dissociation enthalpy (eV)
C-H	[c]1cc2c(cn1)OCC2 + [H] (hydrogen atom)	4.676
C-H	[c]1cncc2c1CCO2 + [H] (hydrogen atom)	4.899
C-H	[c]1nccc2c1OCC2 + [H] (hydrogen atom)	4.690
C-H	[CH]1Cc2ccncc2O1 + [H] (hydrogen atom)	4.101
C-H	[CH]1COc2cnccc21 + [H] (hydrogen atom)	3.723

**COc1ccc(S)cn1**

bond	radicals formed	bond dissociation enthalpy (eV)
C-O	[CH3] (methyl radical) + [O]c1ccc(S)cn1	3.004
C-O	C[O] (methoxy radical) + Sc1cc[c]nc1	4.549
C-S	COc1cc[c]cn1 + [SH] (sulfanyl radical)	3.852
C-H	[CH2]Oc1ccc(S)cn1 + [H] (hydrogen atom)	4.277
C-H	COc1[c]cc(S)cn1 + [H] (hydrogen atom)	4.961
C-H	COc1c[c]c(S)cn1 + [H] (hydrogen atom)	4.905
S-H	COc1ccc([S])cn1 + [H] (hydrogen atom)	3.389
C-H	COc1ccc(S)[c]n1 + [H] (hydrogen atom)	4.701

**C#Cc1ccc(N)nc1**

bond	radicals formed	bond dissociation enthalpy (eV)
C-C	[C]#C + Nc1cc[c]cn1	6.148
C-N	C#Cc1cc[c]nc1 + [NH2] (amino radical)	4.602
C-H	[C]#Cc1ccc(N)nc1 + [H] (hydrogen atom)	5.520
C-H	C#Cc1[c]cc(N)nc1 + [H] (hydrogen atom)	4.917
C-H	C#Cc1c[c]c(N)nc1 + [H] (hydrogen atom)	4.900
N-H	C#Cc1ccc([NH])nc1 + [H] (hydrogen atom)	4.083
C-H	C#Cc1[c]nc(N)cc1 + [H] (hydrogen atom)	4.702

**CPOC(F)(F)F**

bond	radicals formed	bond dissociation enthalpy (eV)
C-P	[CH3] (methyl radical) + FC(F)(F)O[PH]	3.215
O-P	C[PH] + [O]C(F)(F)F	4.128
C-O	CP[O] + F[C](F)F	3.281
C-F	CPO[C](F)F + [F] (fluorine atom)	5.544
C-H	[CH2]POC(F)(F)F + [H] (hydrogen atom)	4.314
P-H	C[P]OC(F)(F)F + [H] (hydrogen atom)	3.375

**C#CC1CCC(C)CC1**

bond	radicals formed	bond dissociation enthalpy (eV)
C-C	[C]#C + CC1CC[CH]CC1	5.404
C-C	C#CC1CC[CH]CC1 + [CH3] (methyl radical)	3.881
C-H	[C]#CC1CCC(C)CC1 + [H] (hydrogen atom)	5.768
C-H	C#C[C]1CCC(C)CC1 + [H] (hydrogen atom)	3.787
C-H	C#CC1[CH]CC(C)CC1 + [H] (hydrogen atom)	4.334
C-H	C#CC1C[CH]C(C)CC1 + [H] (hydrogen atom)	4.305
C-H	C#CC1CC[C](C)CC1 + [H] (hydrogen atom)	4.224
C-H	C#CC1CCC([CH2])CC1 + [H] (hydrogen atom)	4.413